Calculated positions (Å), relaxed molecules. Atoms in no particular order

H1: at (-2.115, 0.360, -0.265)
C2: at (3.549, 0.313, -1.562)
H3: at (0.439, 1.220, 0.328)
H4: at (-3.378, 0.034, 0.906)
C5: at (-2.055, 2.276, 1.961)
O6: at (-3.312, -1.771, -0.990)
H7: at (3.982, -0.537, -3.439)
C8: at (-1.366, -0.149, 1.709)
C9: at (-2.500, -1.689, 0.081)
H10: at (1.766, 1.482, -1.603)
H11: at (0.017, -1.562, 1.176)
H12: at (-1.658, -0.838, 2.506)
C13: at (2.060, 0.435, -1.718)
H14: at (-0.563, 1.337, 3.084)
H15: at (3.956, 0.643, -0.612)
H16: at (1.788, 0.131, -2.731)
C17: at (-1.307, 1.229, 2.304)
H18: at (1.451, -1.465, -0.751)
N19: at (-0.019, -0.562, 1.317)
O20: at (-1.961, -2.655, 0.557)
C21: at (4.364, -0.191, -2.487)
H22: at (-1.940, 3.224, 2.465)
C23: at (-2.383, -0.276, 0.580)
H24: at (-2.801, 2.226, 1.180)
C25: at (1.319, -0.387, -0.706)
H26: at (5.429, -0.268, -2.320)
H27: at (-3.340, -2.703, -1.240)
C28: at (0.577, 0.145, 0.272)

SMILES: C=CC/C=C/N[C@@H](C=C)CC(=O)O

H1: at (-1.333, -0.960, 1.298)
H2: at (-2.275, 1.966, -1.394)
H3: at (1.158, 1.510, -0.134)
C4: at (1.174, -1.206, 0.760)
B5: at (-0.815, 0.778, -0.941)
N6: at (1.300, -0.619, -0.478)
C7: at (0.542, 0.611, -0.149)
H8: at (1.993, -0.792, -1.188)
O9: at (-1.433, 1.982, -0.934)
O10: at (1.547, -2.255, 1.207)
H11: at (0.897, 0.555, 2.043)
O12: at (-0.931, -0.231, 1.778)
C13: at (0.355, -0.004, 1.285)
O14: at (-1.378, -0.283, -1.586)
H15: at (-0.801, -1.051, -1.566)

SMILES: O=C1N[C@@H](B(O)O)[C@H]1O

H1: at (2.546, -0.690, -1.010)
C2: at (1.801, -0.151, -0.446)
Br3: at (-1.641, -2.860, -1.070)
C4: at (1.080, 0.978, -1.110)
H5: at (0.214, -0.949, -1.749)
C6: at (-0.699, -0.438, 0.149)
H7: at (-1.383, 2.126, 0.911)
H8: at (-1.908, 0.346, 2.451)
Si9: at (-0.914, 0.849, 1.487)
C10: at (-1.588, -1.437, 0.179)
H11: at (0.366, 1.106, 2.179)
H12: at (1.996, -0.069, 0.612)
H13: at (0.804, 1.827, -0.501)
H14: at (1.334, 1.223, -2.129)
H15: at (-2.365, -1.534, 0.920)
C16: at (0.361, -0.329, -0.876)

SMILES: [SiH3]/C(=C/Br)C1CC1

H1: at (-1.748, -1.222, 0.598)
C2: at (-0.264, 0.213, 0.312)
C3: at (-2.498, -1.130, 3.020)
H4: at (2.340, 1.049, 0.141)
H5: at (-3.288, -1.395, 2.319)
O6: at (-0.858, 0.613, 2.992)
C7: at (-1.444, -0.260, 2.386)
H8: at (1.599, 2.123, -1.068)
H9: at (-0.169, -1.179, -1.363)
C10: at (2.169, 1.200, -0.923)
H11: at (0.998, -0.795, -3.343)
N12: at (-1.158, -0.568, 1.080)
H13: at (-2.033, -2.048, 3.377)
H14: at (-2.920, -0.602, 3.869)
H15: at (3.138, 1.311, -1.405)
C16: at (1.470, 0.105, -2.949)
H17: at (0.306, 0.877, 0.945)
N18: at (1.506, 0.038, -1.494)
C19: at (0.239, -0.254, -0.967)
H20: at (2.487, 0.152, -3.330)
H21: at (0.915, 0.977, -3.312)
O22: at (-0.787, 0.794, -0.884)

SMILES: CC(=O)N[C@@H]1O[C@H]1N(C)C